Reaction enthalpies from bond strengths, computed (isolated molecules, 298.15 K, bond dissociation enthalpies in kJ/mol, ±3 kJ/mol)

Brc1ccc(-c2ccccc2)nc1 + CCl (chloromethane) → C (methane) + Clc1cc(Br)cnc1-c1ccccc1; broken H-C in Brc1ccc(-c2ccccc2)nc1 466.7, C-Cl in CCl (chloromethane) 349.7; formed H-C in C (methane) 438.0, C-Cl in Clc1cc(Br)cnc1-c1ccccc1 383.9; ΔH 816.4 - 821.9 = -5.5 kJ/mol

O=C1CC(c2ccccc2)C(=O)N1 + CCl (chloromethane) → C (methane) + O=C1CC(c2ccc(Cl)cc2)C(=O)N1; broken H-C in O=C1CC(c2ccccc2)C(=O)N1 473.3, C-Cl in CCl (chloromethane) 349.7; formed H-C in C (methane) 438.0, C-Cl in O=C1CC(c2ccc(Cl)cc2)C(=O)N1 405.7; ΔH 823.0 - 843.7 = -20.7 kJ/mol

CC(C)c1ccc(-c2ccccc2)nn1 + CCl (chloromethane) → CC (ethane) + CC(Cl)c1ccc(-c2ccccc2)nn1; broken C-C in CC(C)c1ccc(-c2ccccc2)nn1 321.8, C-Cl in CCl (chloromethane) 349.7; formed C-C in CC (ethane) 376.5, C-Cl in CC(Cl)c1ccc(-c2ccccc2)nn1 301.9; ΔH 671.5 - 678.4 = -6.9 kJ/mol